Computed conformers (isolated molecules, atoms numbered as in the SMILES, hydrogens last, ±0.1 kcal/mol)

**FC(F)(F)/C=C/C=C/C=C\c1ccccc1**

conformer	shape	energy above the lowest (kcal/mol)
1	F1-C2-C5-C6 123°; C5-C6-C7-C8 -180°; C7-C8-C9-C10 177°; C9-C10-C11-C12 141°	0.00
2	F1-C2-C5-C6 119°; C5-C6-C7-C8 24°; C7-C8-C9-C10 -175°; C9-C10-C11-C12 -141°	2.92
3	F1-C2-C5-C6 0°; C5-C6-C7-C8 179°; C7-C8-C9-C10 35°; C9-C10-C11-C12 -137°	3.87

**FC(F)(F)/C=C/C=C\C=C/c1ccccc1**

conformer	shape	energy above the lowest (kcal/mol)
1	F1-C2-C5-C6 -121°; C5-C6-C7-C8 -179°; C7-C8-C9-C10 -172°; C9-C10-C11-C12 39°	0.00
2	F1-C2-C5-C6 122°; C5-C6-C7-C8 -170°; C7-C8-C9-C10 49°; C9-C10-C11-C12 -139°	2.33
3	F1-C2-C5-C6 -120°; C5-C6-C7-C8 36°; C7-C8-C9-C10 -168°; C9-C10-C11-C12 36°	2.46

**C=C[C@@H](O/C=C/Oc1ccccc1)P(C)C**

conformer	shape	energy above the lowest (kcal/mol)
1	C1-C2-C3-O4 143°; C2-C3-O4-C5 -71°; C3-O4-C5-C6 -4°; C5-C6-O7-C8 -132°; C6-O7-C8-C9 14°	0.00
2	C1-C2-C3-O4 130°; C2-C3-O4-C5 -68°; C3-O4-C5-C6 155°; C5-C6-O7-C8 136°; C6-O7-C8-C9 161°	1.25
3	C1-C2-C3-O4 -4°; C2-C3-O4-C5 -125°; C3-O4-C5-C6 166°; C5-C6-O7-C8 134°; C6-O7-C8-C9 160°	1.33
4	C1-C2-C3-O4 -3°; C2-C3-O4-C5 -131°; C3-O4-C5-C6 -9°; C5-C6-O7-C8 130°; C6-O7-C8-C9 -17°	1.35
5	C1-C2-C3-O4 138°; C2-C3-O4-C5 -67°; C3-O4-C5-C6 142°; C5-C6-O7-C8 133°; C6-O7-C8-C9 161°	1.86